## Enthalpies of isomers of C18H21BrN2, calculated (gas phase, 298.15 K, ±1.3 kJ/mol)

isomer,enthalpy above the lowest of these (kJ/mol)
Cc1ccc(Br)cc1[C@@](C)(C/C=C/c1ccccc1)NN,0.0
Cc1ccc(Br)cc1[C@@](C)(C/C=C\c1ccccc1)NN,1.1